Computed positions (Å), relaxed molecules. Atoms in the order of the SMILES, hydrogens last

atom x y z
C1 3.249 -1.424 -0.088
C2 2.239 -2.046 -0.293
C3 1.002 -2.778 -0.553
C4 -0.198 -1.861 -0.669
O5 -0.423 -1.264 0.625
P6 -1.167 0.085 0.770
O7 -1.388 0.524 2.143
O8 -2.416 -0.051 -0.164
O9 -0.233 1.154 -0.001
P10 -0.768 2.672 0.044
O11 -2.123 2.734 -0.486
O12 0.280 3.489 -0.771
O13 -0.522 3.109 1.526
H14 4.144 -0.886 0.100
H15 0.822 -3.501 0.242
H16 1.092 -3.333 -1.488
H17 -1.091 -2.420 -0.940
H18 -0.020 -1.078 -1.405
H19 -2.741 0.835 -0.416
H20 1.112 3.623 -0.308
H21 -0.851 2.414 2.131

Bonds of each atom but hydrogen, with their lengths:
C1: C2 1.204, H14 1.061
C2: C1 1.204, C3 1.461
C3: C2 1.461, C4 1.515, H15 1.090, H16 1.091
C4: C3 1.515, O5 1.443, H17 1.088, H18 1.089
O5: C4 1.443, P6 1.547
P6: O5 1.547, O7 1.458, O8 1.566, O9 1.615
O7: P6 1.458
O8: P6 1.566, H19 0.977
O9: P6 1.615, P10 1.610
P10: O9 1.610, O11 1.456, O12 1.559, O13 1.565
O11: P10 1.456
O12: P10 1.559, H20 0.962
O13: P10 1.565, H21 0.978

Double bonds: P6=O7, P10=O11
Triple bond: C1#C2

SMILES: C#CCCO[P@](=O)(O)OP(=O)(O)O

---

atom x y z
C1 1.110 -4.191 -1.343
C2 0.682 -2.860 -0.925
C3 0.334 -1.756 -0.576
C4 -0.111 -0.465 -0.173
C5 0.761 0.470 0.240
O6 0.483 1.723 0.646
C7 -0.888 2.101 0.643
C8 -0.971 3.526 1.126
H9 2.022 -4.137 -1.935
H10 1.302 -4.828 -0.481
H11 0.341 -4.666 -1.950
H12 -1.173 -0.268 -0.211
H13 1.822 0.271 0.276
H14 -1.448 1.426 1.296
H15 -1.285 2.001 -0.371
H16 -0.398 4.182 0.474
H17 -2.008 3.858 1.128
H18 -0.577 3.611 2.136

Bonds of each atom but hydrogen, with their lengths:
C1: C2 1.459, H9 1.089, H10 1.089, H11 1.089
C2: C1 1.459, C3 1.209
C3: C2 1.209, C4 1.424
C4: C3 1.424, C5 1.344, H12 1.081
C5: C4 1.344, O6 1.346, H13 1.080
O6: C5 1.346, C7 1.422
C7: O6 1.422, C8 1.507, H14 1.093, H15 1.094
C8: C7 1.507, H16 1.088, H17 1.089, H18 1.087

Double bond: C4=C5
Triple bond: C2#C3

C4=C5 E: C3 and O6 on opposite sides

SMILES: CC#C/C=C/OCC